**Reaction enthalpies from bond strengths, calculated (isolated molecules, 298.15 K, bond dissociation enthalpies in kJ/mol, ±2 kJ/mol)**

C#CC1CCN(C(=O)O)C(=O)C1 + O -> O=C(O)N1CCC(O)CC1=O + C#C
Broken: C-C in C#CC1CCN(C(=O)O)C(=O)C1 510.5, O-H in O 496.4
Formed: C-O in O=C(O)N1CCC(O)CC1=O 394.3, C-H in C#C 557.2
ΔH = 1006.9 - 951.5 = 55.4 kJ/mol